Calculated reaction thermochemistry (isolated molecules, 298.15 K, ±0.019 to 0.04 eV)

| reaction | type | reaction enthalpy (eV) |
| --- | --- | --- |
| CS(=O)(=O)c1nnsc1OCC=O + CN ⇌ CN=CCOc1snnc1S(C)(=O)=O + O | imine formation with methylamine | -0.283 |
| CS(=O)(=O)c1nnsc1OCC=O + NO ⇌ CS(=O)(=O)c1nnsc1OCC=NO + O | oxime formation | -0.548 |
| CS(=O)(=O)c1nnsc1OCC=O + C ⇌ CC=O + COc1snnc1S(C)(=O)=O | exchange of groups with methane | 0.093 |
| CS(=O)(=O)c1nnsc1OCC=O + O ⇌ CS(=O)(=O)c1nnsc1OCC(O)O | hydration of the carbonyl group | -0.503 |
| CS(=O)(=O)c1nnsc1OCC=O + CO ⇌ COC(O)COc1snnc1S(C)(=O)=O | addition of methanol to the carbonyl group | -0.690 |
| CS(=O)(=O)c1nnsc1OCC=O + C ⇌ C=O + CCOc1snnc1S(C)(=O)=O | exchange of groups with methane | 0.291 |
| CS(=O)(=O)c1nnsc1OCC=O + C#N ⇌ CS(=O)(=O)c1nnsc1OCC(O)C#N | addition of hydrogen cyanide to the carbonyl group | -0.687 |
| CS(=O)(=O)c1nnsc1OCC=O + OO ⇌ CS(=O)(=O)c1nnsc1OCC(=O)O + O | oxidation of the C(=O)-H group with hydrogen peroxide | -3.726 |
| C#Cc1ccc2cc(CN)oc2c1 + ClCl ⇌ C#Cc1ccc2cc(C(N)Cl)oc2c1 + Cl | chlorination of a saturated carbon | -1.394 |
| C#Cc1ccc2cc(CN)oc2c1 + C ⇌ C#C + Cc1ccc2cc(CN)oc2c1 | exchange of groups with methane | 0.361 |
| C#Cc1ccc2cc(CN)oc2c1 + ClCl ⇌ C#Cc1ccc2cc(CN)oc2c1Cl + Cl | chlorination of the aromatic ring | -1.164 |
| C#Cc1ccc2cc(CN)oc2c1 + O[N+](=O)[O-] ⇌ C#Cc1cc([N+](=O)[O-])c2cc(CN)oc2c1 + O | nitration of the aromatic ring with nitric acid | -1.291 |
| C#Cc1ccc2cc(CN)oc2c1 + C ⇌ C#Cc1ccc2cc(C)oc2c1 + CN | exchange of groups with methane | 0.154 |
| C#Cc1ccc2cc(CN)oc2c1 + O[N+](=O)[O-] ⇌ C#Cc1ccc2c([N+](=O)[O-])c(CN)oc2c1 + O | nitration of the aromatic ring with nitric acid | -1.214 |
| C#Cc1ccc2cc(CN)oc2c1 + [H][H] ⇌ C=Cc1ccc2cc(CN)oc2c1 | hydrogenation of the C#C bond to C=C | -1.770 |
| C#Cc1ccc2cc(CN)oc2c1 + ClCl ⇌ C#Cc1cc2oc(CN)cc2cc1Cl + Cl | chlorination of the aromatic ring | -1.196 |
| C=C(C)C=NN + BrBr ⇌ CC(Br)(C=NN)CBr | addition of bromine to the C=C bond | -1.066 |
| C=C(C)C=NN + Br ⇌ CC(C=NN)CBr | addition of hydrogen bromide to the C=C bond | -0.463 |
| C=C(C)C=NN + Cl ⇌ CC(C=NN)CCl | addition of hydrogen chloride to the C=C bond | -0.377 |
| C=C(C)C=NN + O ⇌ CC(C)(O)C=NN | addition of water to the C=C bond | -0.420 |
| C=C(C)C=NN + C ⇌ C=CC + CC=NN | exchange of groups with methane | 0.409 |
| C=C(C)C=NN + [H][H] ⇌ CC(C)C=NN | hydrogenation of the C=C bond | -1.047 |
| C=C(C)C=NN + O ⇌ CC(C=NN)CO | addition of water to the C=C bond | -0.203 |
| C=C(C)C=NN + ClCl ⇌ C=C(C=NN)CCl + Cl | chlorination of a saturated carbon | -1.162 |